Isomers of C5H6N2O2 (calculated, isolated molecules, 298.15 K, from a machine-learned potential, ±0.4 kcal/mol)

| isomer | relative enthalpy (kcal/mol) |
| --- | --- |
| CC(=O)Oc1ccn[nH]1 | 0.0 |
| COc1cc(C=O)[nH]n1 | 16.8 |